# Conformers, calculated (isolated molecules, atoms numbered as in the SMILES, hydrogens last, machine-learned potential, ±0.004 eV)

## O/C=C/Cc1ccc(F)cc1

conformer  shape                                                  energy above the lowest (eV)
1          H12-O1-C2-C3 1°; C2-C3-C4-C5 -117°; C3-C4-C5-C6 51°    0.000
2          H12-O1-C2-C3 0°; C2-C3-C4-C5 0°; C3-C4-C5-C6 89°       0.017
3          H12-O1-C2-C3 180°; C2-C3-C4-C5 0°; C3-C4-C5-C6 89°     0.050
4          H12-O1-C2-C3 180°; C2-C3-C4-C5 117°; C3-C4-C5-C6 139°  0.054

## N#C[C@@H](CC(N)=O)C(N)=O

conformer  shape                                                                                                                          energy above the lowest (eV)
1          C2-C3-C4-C5 64°; C3-C4-C5-N6 -176°; C4-C5-N6-H14 -10°; C2-C3-C8-N9 11°; C3-C8-N9-H16 -23°                                      0.000
2          C2-C3-C4-C5 -164°; C3-C4-C5-N6 -166°; C4-C5-N6-H14 -176°; C2-C3-C8-N9 147°; C3-C8-N9-H16 171°; hydrogen bond N9-H···O7 2.12 Å  0.023
3          C2-C3-C4-C5 58°; C3-C4-C5-N6 71°; C4-C5-N6-H14 8°; C2-C3-C8-N9 21°; C3-C8-N9-H16 180°; hydrogen bond N6-H···O10 2.18 Å         0.035
4          C2-C3-C4-C5 58°; C3-C4-C5-N6 -91°; C4-C5-N6-H14 171°; C2-C3-C8-N9 -118°; C3-C8-N9-H16 17°; hydrogen bond N9-H···O7 1.89 Å      0.059

17
N#C[C@@H](CC(N)=O)C(N)=O conformer 1, 0.000 eV
N -1.0261 0.6014 2.7321
C -0.4865 0.0277 1.8854
C 0.2346 -0.7110 0.8491
C -0.6081 -0.9338 -0.4030
C -0.9449 0.3857 -1.0712
N -1.7687 0.2946 -2.1443
O -0.5118 1.4435 -0.6586
C 1.5853 -0.0851 0.4636
N 2.0474 0.9045 1.2571
O 2.2027 -0.5635 -0.4653
H 0.4848 -1.6872 1.2694
H -1.5224 -1.4737 -0.1582
H -0.0226 -1.5401 -1.0939
H -2.0063 -0.5925 -2.5440
H -1.9394 1.1276 -2.6773
H 1.4022 1.4321 1.8182
H 2.8798 1.3697 0.9408

17
N#C[C@@H](CC(N)=O)C(N)=O conformer 2, 0.023 eV
N -3.0143 1.6128 -1.2277
C -1.9772 1.1378 -1.0429
C -0.6513 0.5933 -0.7528
C -0.4918 0.4108 0.7615
C 0.9615 0.2149 1.1509
N 1.1580 -0.2526 2.4021
O 1.8854 0.4830 0.4003
C -0.4671 -0.7488 -1.4782
N 0.8029 -0.9827 -1.8835
O -1.3943 -1.5109 -1.6476
H 0.0968 1.3085 -1.0939
H -1.1031 -0.4252 1.1026
H -0.8509 1.3058 1.2720
H 2.0993 -0.3486 2.7363
H 0.3937 -0.4556 3.0166
H 1.0023 -1.9030 -2.2337
H 1.5503 -0.4395 -1.4822

17
N#C[C@@H](CC(N)=O)C(N)=O conformer 3, 0.035 eV
N 2.6169 0.8094 -1.0257
C 1.6511 0.8500 -0.3909
C 0.4741 0.8329 0.4790
C -0.8245 1.1741 -0.2649
C -1.1250 0.2468 -1.4318
N -1.4958 -1.0117 -1.0857
O -1.0171 0.6160 -2.5839
C 0.3581 -0.4846 1.2653
N 1.4860 -1.2045 1.3957
O -0.7041 -0.7962 1.7727
H 0.6307 1.6013 1.2406
H -1.6302 1.1369 0.4659
H -0.7499 2.1780 -0.6723
H -1.6711 -1.2545 -0.1264
H -1.7515 -1.6431 -1.8226
H 1.4347 -2.0670 1.9068
H 2.3176 -0.9840 0.8783

17
N#C[C@@H](CC(N)=O)C(N)=O conformer 4, 0.059 eV
N 1.9378 1.3250 -1.5777
C 1.1186 1.2769 -0.7632
C 0.0035 1.1410 0.1769
C -1.0561 0.1810 -0.3991
C -0.5331 -1.2056 -0.7270
N -0.0795 -1.3864 -1.9852
O -0.5446 -2.1039 0.1029
C 0.5513 0.8748 1.5971
N 0.2035 -0.2908 2.1753
O 1.2102 1.7415 2.1315
H -0.4547 2.1273 0.2624
H -1.4730 0.6390 -1.2951
H -1.8549 0.0658 0.3298
H 0.3940 -2.2516 -2.1792
H 0.1325 -0.5965 -2.5676
H -0.1638 -1.0688 1.6400
H 0.6082 -0.4687 3.0780

## O=S(=O)(Nc1cc2ccncc2cn1)c1cccc2ccccc12

conformer  shape                                                     energy above the lowest (eV)
1          O1-S2-N4-C5 -170°; S2-N4-C5-C6 -37°; O1-S2-C15-C16 -137°  0.000
2          O1-S2-N4-C5 -59°; S2-N4-C5-C6 38°; O1-S2-C15-C16 3°       0.001
3          O1-S2-N4-C5 180°; S2-N4-C5-C6 68°; O1-S2-C15-C16 -13°     0.046
4          O1-S2-N4-C5 -49°; S2-N4-C5-C6 65°; O1-S2-C15-C16 -146°    0.047

## C#COB(O)[C@@H]1[C@@H](C)[C@]1(C(F)F)[C@@H](CCN)N(O)CN

conformer  shape                                                                                                                         energy above the lowest (eV)
1          C2-O3-B4-O5 -3°; O3-B4-O5-H22 0°; O3-B4-C6-C7 20°; C7-C9-C10-F11 -59°; C7-C9-C13-C14 81°                                      0.000
2          C2-O3-B4-O5 3°; O3-B4-O5-H22 -2°; O3-B4-C6-C7 -163°; C7-C9-C10-F11 155°; C7-C9-C13-C14 82°; hydrogen bond O18-H···N20 2.15 Å  0.013
3          C2-O3-B4-O5 176°; O3-B4-O5-H22 -178°; O3-B4-C6-C7 -46°; C7-C9-C10-F11 -95°; C7-C9-C13-C14 -150°                               0.028
4          C2-O3-B4-O5 10°; O3-B4-O5-H22 -5°; O3-B4-C6-C7 156°; C7-C9-C10-F11 49°; C7-C9-C13-C14 -149°                                   0.126